**Computed geometry (isolated molecules, Å, at the energy minimum)**

28
C11H10F3NO3
H 2.96 1.79 1.49
C 2.75 1.73 -2.01
F 3.68 2.36 -1.29
H 0.99 0.48 2.38
F 3.19 0.49 -2.21
C -1.48 -0.66 1.33
C 1.96 1.98 1.10
O -3.18 -4.00 -1.48
O 1.55 1.75 -1.41
C -2.33 -2.34 -0.14
H 0.21 2.07 2.53
C -0.83 -0.69 -0.99
N -3.16 -3.53 -0.35
H -2.84 -2.22 1.93
H 1.84 3.04 0.90
O -3.78 -3.97 0.61
C -1.62 -1.82 -1.20
H -0.27 -0.27 -1.81
C -2.27 -1.78 1.13
C 1.50 1.16 -0.11
H 1.96 0.17 -0.14
C 0.09 1.11 0.48
F 2.64 2.33 -3.18
C -0.75 -0.10 0.28
H -1.42 -0.22 2.31
C 0.74 1.41 1.86
H -1.69 -2.28 -2.17
H -0.44 2.01 0.14
SMILES: O=[N+]([O-])c1ccc([C@H]2CC[C@@H]2OC(F)(F)F)cc1

28
C11H12FNO3
H 2.04 -1.92 -0.04
C -2.38 2.08 -1.26
H -1.27 -0.88 -2.40
H 0.82 1.24 2.88
H 1.23 -0.23 3.74
O 3.06 -0.15 1.24
H 0.79 2.11 -0.14
H 2.49 1.00 3.46
C 1.61 0.51 3.05
C -0.10 0.51 -1.26
O 0.88 -0.73 1.19
H 1.22 -0.94 -2.14
N -0.89 -2.55 0.73
C 1.13 -0.36 -1.22
C -1.26 0.08 -1.90
H -3.31 0.54 -2.41
H 2.02 0.25 -1.10
C 1.09 -1.37 -0.07
H -0.86 -1.94 1.52
C -0.11 1.75 -0.63
C -2.41 0.86 -1.91
H -1.26 3.52 -0.14
C -1.25 2.55 -0.62
C -0.02 -2.39 -0.29
O -0.07 -3.02 -1.33
C 1.97 -0.14 1.75
H -1.66 -3.18 0.59
F -3.49 2.84 -1.27
SMILES: CC(=O)O[C@H](Cc1ccc(F)cc1)C(N)=O

31
C11H18OS
C -0.73 -1.23 -0.86
C -0.68 -2.15 0.34
C 2.19 -0.19 -0.49
C -0.35 0.13 -0.32
H 0.67 -1.68 2.03
H -1.59 2.50 1.87
C -1.04 2.18 0.99
H 0.14 0.59 -2.44
C 1.23 0.78 1.61
H 1.99 1.75 -0.62
H -2.66 -0.33 -1.50
H -1.50 -1.99 1.03
H -1.13 1.67 -1.81
C -0.70 0.67 -1.75
C -1.34 0.71 0.68
H 2.03 -0.89 -1.31
C 0.68 -1.64 0.94
H 3.04 -0.56 0.09
H -1.32 0.14 1.61
C -1.67 -0.55 -1.88
H 1.49 -2.30 0.61
H 0.72 0.46 2.51
H -2.37 0.65 0.31
H 2.30 0.83 1.84
H 0.12 -1.54 -1.49
H -1.34 2.81 0.16
H -0.63 -3.21 0.11
O 2.51 1.07 -1.06
S 0.74 2.48 1.24
H -1.76 -1.01 -2.86
C 0.97 -0.17 0.43
SMILES: OC[C@]12CC[C@H]3CC[C@@]31CCSC2